Computed effects of one substituent (isolated molecules, 298.15 K, from a machine-learned potential, ±2 kJ/mol)

Bond dissociation enthalpy:

| substituent | molecule | product | bond dissociation enthalpy (kJ/mol) |
| --- | --- | --- | --- |
| 4-chlorophenyl | COCNC(=O)Nc1ccc(Cl)cc1 | COCNC(=O)[N]c1ccc(Cl)cc1 + [H] | 388.6 |
| 2-hydroxyethyl | COCNC(=O)NCCO | COCNC(=O)[N]CCO + [H] | 425.4 |
| benzyl | COCNC(=O)NCc1ccccc1 | COCNC(=O)[N]Cc1ccccc1 + [H] | 430.2 |
| ethyl | CCNC(=O)NCOC | CC[N]C(=O)NCOC + [H] | 433.0 |
| hydroxymethyl | COCNC(=O)NCO | COCNC(=O)[N]CO + [H] | 438.6 |
| carboxymethyl | COCNC(=O)NCC(=O)O | COCNC(=O)[N]CC(=O)O + [H] | 447.1 |
| H | COCNC(N)=O | COCNC([NH])=O + [H] | 456.0 |
| silyl | COCNC(=O)N[SiH3] | COCNC(=O)[N][SiH3] + [H] | 462.6 |

| substituent | molecule | product | bond dissociation enthalpy (kJ/mol) |
| --- | --- | --- | --- |
| bromo | NCCOC(=O)CBr | NCC[O] + O=[C]CBr | 410.1 |
| chloro | NCCOC(=O)CCl | NCC[O] + O=[C]CCl | 411.4 |
| amino | NCCOC(=O)CN | NCC[O] + NC[C]=O | 416.0 |
| fluoro | NCCOC(=O)CF | NCC[O] + O=[C]CF | 417.0 |
| vinyl | C=CCC(=O)OCCN | C=CC[C]=O + NCC[O] | 417.4 |
| H | CC(=O)OCCN | C[C]=O + NCC[O] | 417.5 |
| acetyl | CC(=O)CC(=O)OCCN | CC(=O)C[C]=O + NCC[O] | 417.6 |
| methyl | CCC(=O)OCCN | CC[C]=O + NCC[O] | 417.9 |
| isopropyl | CC(C)CC(=O)OCCN | CC(C)C[C]=O + NCC[O] | 418.2 |
| methylthio | CSCC(=O)OCCN | CSC[C]=O + NCC[O] | 418.2 |
| acetoxy | CC(=O)OCC(=O)OCCN | CC(=O)OC[C]=O + NCC[O] | 419.3 |
| trifluoromethyl | NCCOC(=O)CC(F)(F)F | NCC[O] + O=[C]CC(F)(F)F | 419.4 |
| aminomethyl | NCCOC(=O)CCN | NCC[O] + NCC[C]=O | 420.8 |
| phenyl | NCCOC(=O)Cc1ccccc1 | NCC[O] + O=[C]Cc1ccccc1 | 421.2 |
| nitro | NCCOC(=O)C[N+](=O)[O-] | NCC[O] + O=[C]C[N+](=O)[O-] | 423.0 |
| benzyl | NCCOC(=O)CCc1ccccc1 | NCC[O] + O=[C]CCc1ccccc1 | 424.3 |
| hydroxy | NCCOC(=O)CO | NCC[O] + O=[C]CO | 425.0 |
| cyano | N#CCC(=O)OCCN | N#CC[C]=O + NCC[O] | 425.4 |
| acetamido | CC(=O)NCC(=O)OCCN | CC(=O)NC[C]=O + NCC[O] | 426.0 |
| carbamoyl | NCCOC(=O)CC(N)=O | NCC[O] + NC(=O)C[C]=O | 429.1 |

Proton affinity:

| substituent | molecule | product | proton affinity (kJ/mol) |
| --- | --- | --- | --- |
| nitro | O=C(CO)C[N+](=O)[O-] | O=[N+]([O-])CC(=[OH+])CO | 771.2 |
| trifluoromethoxy | O=C(CO)COC(F)(F)F | OCC(=[OH+])COC(F)(F)F | 782.3 |
| methylsulfonyl | CS(=O)(=O)CC(=O)CO | CS(=O)(=O)CC(=[OH+])CO | 811.1 |
| ethynyl | C#CCC(=O)CO | C#CCC(=[OH+])CO | 812.5 |
| 4-nitrophenyl | O=C(CO)Cc1ccc([N+](=O)[O-])cc1 | O=[N+]([O-])c1ccc(CC(=[OH+])CO)cc1 | 814.5 |
| 4-cyanophenyl | N#Cc1ccc(CC(=O)CO)cc1 | N#Cc1ccc(CC(=[OH+])CO)cc1 | 816.6 |
| mercapto | O=C(CO)CS | OCC(=[OH+])CS | 820.9 |
| fluoromethyl | O=C(CO)CCF | OCC(=[OH+])CCF | 821.6 |
| propargyl | C#CCCC(=O)CO | C#CCCC(=[OH+])CO | 832.8 |
| oxiranyl | O=C(CO)CC1CO1 | OCC(=[OH+])CC1CO1 | 835.5 |
| 4-fluorophenyl | O=C(CO)Cc1ccc(F)cc1 | OCC(=[OH+])Cc1ccc(F)cc1 | 836.2 |
| isopropenyl | C=C(C)CC(=O)CO | C=C(C)CC(=[OH+])CO | 838.4 |
| hydroxymethyl | O=C(CO)CCO | OCCC(=[OH+])CO | 838.6 |
| cyclopropyl | O=C(CO)CC1CC1 | OCC(=[OH+])CC1CC1 | 841.9 |
| tert-butyl | CC(C)(C)CC(=O)CO | CC(C)(C)CC(=[OH+])CO | 846.7 |
| silyl | O=C(CO)C[SiH3] | OCC(=[OH+])C[SiH3] | 848.3 |
| methoxymethyl | COCCC(=O)CO | COCCC(=[OH+])CO | 848.4 |
| 4-methoxyphenyl | COc1ccc(CC(=O)CO)cc1 | COc1ccc(CC(=[OH+])CO)cc1 | 856.7 |
| 2-hydroxyethyl | O=C(CO)CCCO | OCCCC(=[OH+])CO | 867.9 |
| trimethylsilyl | C[Si](C)(C)CC(=O)CO | C[Si](C)(C)CC(=[OH+])CO | 879.1 |